## Heats of reaction, calculated (isolated molecules, 298.15 K, machine-learned potential, ±3 kJ/mol)

reaction	reaction enthalpy (kJ/mol)	ΔG (kJ/mol)	log10 K
C=CN1CCC(Cl)C1 + O -> C=CN1CCC(O)C1 + Cl	16	20	-3.5
C=CN1CCC(Cl)C1 + O -> OCCN1CCC(Cl)C1	-20	28	-4.9
C=CN1CCC(N)C1 + Br -> CC(Br)N1CCC(N)C1	-86	-42	7.3
C=CN1CCC(N)C1 + O -> NC1CCN(CCO)C1	-19	29	-5.0
C=CN1CCC(NC(C)=O)C1 + BrBr -> CC(=O)NC1CCN(C(Br)CBr)C1	-131	-82	14.4
C=CN1CCC(NC(C)=O)C1 + O -> CC(=O)NC1CCN(C(C)O)C1	-44	3	-0.5
C=CN1CCC(OC(C)=O)C1 + ClCl -> C=CN1CC(OC(C)=O)CC1Cl + Cl	-146	-144	25.2
C=CN1CCC(OC(C)=O)C1 + C -> C=CN1CCC(OC=O)C1 + CC	42	41	-7.2
C=CN1CCC(OC)C1 + Br -> COC1CCN(C(C)Br)C1	-86	-39	6.9
C=CN1CCC(OC)C1 + O -> COC1CCN(C(C)O)C1	-45	4	-0.6
C=CN1CCC(S(C)(=O)=O)C1 + C=CC=C -> CS(=O)(=O)C1CCN(C2CC=CCC2)C1	-151	-88	15.4
C=CN1CCC(S(C)(=O)=O)C1 + BrBr -> CS(=O)(=O)C1CCN(C(Br)CBr)C1	-123	-74	13.0
C=CN1CCC(S)C1 + Cl -> CC(Cl)N1CCC(S)C1	-72	-26	4.6
C=CN1CCC(S)C1 + Br -> CC(Br)N1CCC(S)C1	-84	-39	6.9
C=CN1CCC([N+](=O)[O-])C1 + ClCl -> C=CN1CC(Cl)C([N+](=O)[O-])C1 + Cl	-116	-113	19.8
C=CN1CCC([N+](=O)[O-])C1 + C=CC=C -> O=[N+]([O-])C1CCN(C2CC=CCC2)C1	-149	-86	15.1